Geometry, computed (gas phase, Å, at the energy minimum):

CC(=O)OCC(=O)OC(=O)C[S@](C)=O, C7H10O6S

Rotational constants (GHz): 0.889, 0.536, 0.394

24
C7H10O6S
C 1.39 -0.12 1.66
O 0.98 -1.78 -0.39
H 1.36 2.36 -1.07
O 0.02 -2.15 1.60
H 2.07 -2.10 1.94
H 1.50 0.59 -0.78
C 0.85 1.46 -0.73
C 0.05 -2.21 0.25
C 1.17 -1.53 2.16
H -1.65 -3.50 0.40
H -0.97 -3.31 -1.25
O -0.22 2.67 1.04
S -0.52 1.13 -1.91
C -1.24 2.77 -1.92
C -1.20 -2.82 -0.31
H -1.88 -1.99 -0.51
O -1.49 0.25 -1.22
H -1.53 3.04 -0.91
O 2.46 0.40 1.56
H 0.99 -1.51 3.23
H -2.11 2.70 -2.57
O 0.22 0.51 1.42
H -0.52 3.47 -2.33
C 0.28 1.67 0.64

CC(=O)N/C=C\C1CC1, C7H11NO

Rotational constants (GHz): 3.858, 0.801, 0.692

20
C7H11NO
H -1.07 -0.93 2.47
C 2.34 -0.68 -2.20
H -1.72 1.92 -0.76
C -0.80 -0.61 1.47
O 2.76 -1.85 -0.16
H 1.49 -0.21 -2.70
C -1.32 1.59 0.19
C 2.01 -1.15 -0.80
H -3.30 1.79 1.19
N 0.81 -0.71 -0.31
C 0.36 -1.03 0.97
H -0.31 1.89 0.40
C -1.76 0.25 0.72
H 2.68 -1.53 -2.78
H 0.23 -0.13 -0.88
H 1.05 -1.65 1.52
C -2.26 1.51 1.36
H -1.87 1.76 2.33
H 3.15 0.04 -2.14
H -2.49 -0.28 0.11

O=C(O)[C@H](Br)CC1CC1, C6H9BrO2

Rotational constants (GHz): 1.571, 0.686, 0.544

18
C6H9BrO2
H -0.11 -0.64 -1.68
C -0.55 -2.10 -0.18
H -0.20 2.64 1.90
C 0.39 -1.12 -0.85
H -0.83 0.31 1.30
H -1.60 2.21 -0.14
H -1.97 -3.25 -0.57
C 0.28 2.20 1.04
H 1.73 0.46 -0.40
C 0.98 -0.13 0.13
C -0.09 0.79 0.67
H -0.09 2.07 -1.14
O -0.53 -2.39 0.99
H 1.31 2.50 0.89
Br 1.80 -2.21 -1.65
C -0.56 1.94 -0.18
O -1.43 -2.61 -1.06
H 1.47 -0.66 0.93

N#CC/C=C/c1cccc(-c2ccccc2)c1, C16H13N

Rotational constants (GHz): 1.045, 0.201, 0.173

30
C16H13N
C -1.61 0.46 -0.45
C -2.42 -1.53 0.65
C -2.79 3.96 -2.69
H 4.18 0.04 2.23
C -2.66 -0.37 -0.08
C -1.02 2.42 -1.89
C 1.76 -2.71 1.04
H 1.09 -3.49 0.69
H 1.88 0.62 1.57
H -0.95 -2.76 1.61
H 3.39 -4.07 1.37
C 3.94 -2.05 1.84
C -0.31 0.12 -0.06
C -1.36 3.65 -2.69
H 0.52 0.75 -0.33
H -2.95 1.94 -1.29
C -0.06 -1.04 0.67
H -3.67 -0.11 -0.37
H 0.04 2.17 -1.88
N -3.92 4.19 -2.68
C 1.32 -1.39 1.08
C 2.21 -0.40 1.51
H -0.82 4.52 -2.29
C -1.13 -1.87 1.02
C 3.06 -3.04 1.41
H 4.95 -2.31 2.13
C 3.51 -0.73 1.89
H -3.25 -2.17 0.93
C -1.90 1.67 -1.24
H -1.03 3.53 -3.72